Conformers of CC(=O)CC(=O)/C=C(/O)CO (computed, isolated molecules, atoms numbered as in the SMILES, hydrogens last, from a machine-learned potential, ±0.4 kJ/mol):

conformer: shape | energy above the lowest (kJ/mol)
1: C1-C2-C4-C5 -80°; C2-C4-C5-O6 93°; C4-C5-C7-C8 -179°; C7-C8-O9-H18 -180°; C7-C8-C10-O11 174°; hydrogen bond O9-H···O11 1.85 Å | 0.00
2: C1-C2-C4-C5 -75°; C2-C4-C5-O6 5°; C4-C5-C7-C8 178°; C7-C8-O9-H18 179°; C7-C8-C10-O11 -179°; hydrogen bond O9-H···O11 1.85 Å | 2.09
3: C1-C2-C4-C5 172°; C2-C4-C5-O6 -98°; C4-C5-C7-C8 -173°; C7-C8-O9-H18 -178°; C7-C8-C10-O11 174°; hydrogen bond O9-H···O11 1.87 Å | 5.23